# Computed geometry and vibrations (gas phase, Å, at the energy minimum)

## C=CCC(C)(C)c1ncc(CCN)c(C(=O)OC)c1F, C15H21FN2O2

41
C=CCC(C)(C)c1ncc(CCN)c(C(=O)OC)c1F C15H21FN2O2
C -1.392 2.634 4.397
C -1.189 1.672 3.497
C -2.162 1.324 2.414
C -1.659 1.550 0.974
C -2.848 1.333 0.029
C -1.149 2.990 0.842
C -0.573 0.545 0.616
N -0.280 -0.424 1.483
C 0.659 -1.324 1.181
C 1.389 -1.345 -0.000
C 2.406 -2.418 -0.265
C 1.933 -3.431 -1.317
N 0.722 -4.170 -0.990
C 1.073 -0.355 -0.937
C 1.789 -0.276 -2.248
O 2.986 -0.210 -2.358
O 0.938 -0.318 -3.275
C 1.561 -0.239 -4.565
C 0.101 0.572 -0.610
F -0.182 1.531 -1.506
H -0.666 2.845 5.169
H -2.295 3.233 4.387
H -0.278 1.087 3.536
H -3.057 1.939 2.535
H -2.460 0.280 2.516
H -3.628 2.063 0.248
H -2.557 1.451 -1.013
H -3.267 0.335 0.163
H -1.907 3.672 1.228
H -0.948 3.254 -0.193
H -0.243 3.142 1.426
H 0.850 -2.077 1.937
H 2.604 -2.946 0.670
H 3.341 -1.967 -0.597
H 1.765 -2.922 -2.267
H 2.733 -4.151 -1.491
H -0.053 -3.536 -0.848
H 0.841 -4.683 -0.126
H 0.748 -0.278 -5.280
H 2.114 0.692 -4.656
H 2.241 -1.076 -4.705

Vibrational wavenumbers, cm⁻¹: 29, 40, 47, 53, 73, 79, 84, 99, 126, 145, 156, 186, 197, 200, 216, 246, 250, 265, 270, 283, 300, 305, 318, 360, 392, 398, 403, 446, 467, 488, 530, 534, 588, 615, 644, 662, 711, 747, 785, 821, 842, 855, 869, 890, 903, 914, 932, 940, 958, 960, 992, 1003, 1021, 1032, 1044, 1046, 1114, 1119, 1161, 1164, 1179, 1184, 1209, 1225, 1233, 1250, 1261, 1282, 1294, 1311, 1327, 1346, 1352, 1365, 1392, 1398, 1401, 1422, 1433, 1454, 1476, 1477, 1487, 1490, 1497, 1498, 1502, 1506, 1508, 1512, 1522, 1595, 1644, 1666, 1688, 1787, 3031, 3034, 3043, 3044, 3049, 3068, 3085, 3095, 3103, 3108, 3114, 3127, 3137, 3149, 3152, 3163, 3174, 3188, 3230, 3497, 3582
Zero-point energy: 901 kJ/mol
Entropy at 298.15 K (vibrations below 60 cm^-1 counted as 60): 635.8 J/(mol K)
Rotational constants (GHz): 0.551, 0.215, 0.179

## CCO[C@@H](COc1nnc[nH]1)N(C)C(C)C, C10H20N4O2

36
CCO[C@@H](COc1nnc[nH]1)N(C)C(C)C C10H20N4O2
C -1.436 3.609 -1.591
C -1.178 2.570 -0.527
O -0.923 1.335 -1.175
C -0.811 0.220 -0.289
C -1.204 -0.947 -1.202
O -0.739 -2.218 -0.738
C -1.225 -2.592 0.439
N -2.163 -2.037 1.151
N -2.308 -2.825 2.294
C -1.455 -3.801 2.201
N -0.737 -3.707 1.039
N 0.450 0.017 0.342
C 0.629 0.641 1.637
C 1.622 -0.026 -0.532
C 2.315 1.324 -0.704
C 2.606 -1.086 -0.054
H -1.631 4.578 -1.135
H -2.295 3.327 -2.196
H -0.570 3.702 -2.245
H -2.045 2.463 0.134
H -0.322 2.860 0.089
H -1.552 0.318 0.505
H -0.750 -0.825 -2.181
H -2.287 -0.968 -1.305
H -1.318 -4.585 2.923
H -0.006 -4.302 0.696
H -0.268 0.475 2.231
H 0.826 1.719 1.601
H 1.460 0.171 2.162
H 1.255 -0.333 -1.512
H 2.750 1.665 0.236
H 3.126 1.238 -1.428
H 1.615 2.077 -1.061
H 3.014 -0.834 0.926
H 3.444 -1.168 -0.747
H 2.112 -2.053 0.017

Vibrational wavenumbers, cm⁻¹: 25, 38, 45, 54, 66, 81, 105, 153, 162, 191, 208, 229, 247, 260, 270, 274, 300, 318, 335, 359, 398, 457, 478, 513, 541, 631, 653, 667, 711, 730, 737, 820, 823, 882, 898, 920, 948, 954, 972, 1015, 1022, 1038, 1074, 1087, 1095, 1098, 1121, 1133, 1148, 1160, 1175, 1188, 1199, 1250, 1261, 1291, 1307, 1311, 1342, 1343, 1384, 1395, 1399, 1408, 1410, 1426, 1437, 1450, 1473, 1477, 1490, 1491, 1492, 1496, 1503, 1506, 1510, 1517, 1531, 1536, 1556, 1630, 2985, 3003, 3035, 3038, 3042, 3048, 3068, 3074, 3077, 3086, 3105, 3113, 3118, 3125, 3127, 3130, 3134, 3156, 3278, 3681
Zero-point energy: 820 kJ/mol
Entropy at 298.15 K (vibrations below 60 cm^-1 counted as 60): 566.0 J/(mol K)
Rotational constants (GHz): 0.794, 0.351, 0.292